## Isomers (calculated, isolated molecules, 298.15 K)

### C4H9NO3Si (±0.4 kcal/mol)

isomer                      enthalpy above the lowest of these (kcal/mol)
O=N[C@@H](C[SiH3])CC(=O)O   47.4
COC(=O)C[C@@H]([SiH3])N=O   58.2
N=C(CC(=O)O)OC[SiH3]        7.7
O=CN(C[SiH3])CC(=O)O        0.0
C=C(C)CO[SiH2][N+](=O)[O-]  46.4

### C6H11NO2 (±0.19 kcal/mol)

isomer                  enthalpy above the lowest of these (kcal/mol)
CN(C)[C@@H](O)/C=C\C=O  2.0
CN(C)[C@@H](O)/C=C/C=O  0.0

### C17H19N5OSi (±0.3 kcal/mol)

isomer                                          enthalpy above the lowest of these (kcal/mol)
C[Si](C)(C/C=N\c1ccccc1)c1cc[nH]c1/C=N/c1ncno1  1.8
C[Si](C)(C/C=N/c1ccccc1)c1cc[nH]c1/C=N/c1ncno1  0.0
C[Si](C)(C/C=N/c1ccccc1)c1cc[nH]c1/C=N\c1ncno1  4.0
C[Si](C)(C/C=N\c1ccccc1)c1cc[nH]c1/C=N\c1ncno1  4.0

### C5H8F4O2 (±0.2 kcal/mol)

isomer                        enthalpy above the lowest of these (kcal/mol)
O[C@H](CCF)[C@H](O)C(F)(F)F   0.0
O[C@@H](CCF)[C@H](O)C(F)(F)F  0.6

### C13H18OS2 (±0.3 kcal/mol)

isomer                                        enthalpy above the lowest of these (kcal/mol)
O[C@@H](c1ccsc1)[C@@H]1C[C@@H]2CCC[C@H]2CS1   0.0
O[C@@H](c1ccsc1)[C@@H]1C[C@H]2CCC[C@H]2CS1    1.0
O[C@@H](c1ccsc1)[C@@H]1C[C@H]2CCC[C@@H]2CS1   1.7
O[C@@H](c1ccsc1)[C@@H]1C[C@@H]2CCC[C@@H]2CS1  0.6

### C7H11ClO2 (±0.2 kcal/mol)

isomer                        enthalpy above the lowest of these (kcal/mol)
CC(=O)CC[C@@H](Cl)[C@@H]1CO1  0.0
CC(=O)CC[C@@H](Cl)[C@H]1CO1   0.8

### C15H17FN4OS (±0.3 kcal/mol)

isomer                                              enthalpy above the lowest of these (kcal/mol)
Fc1cc(S[C@@H]2CCc3cncnc3[C@@H]3OCCC[C@@H]23)[nH]n1  3.7
Fc1cc(S[C@@H]2CCc3cncnc3[C@@H]3OCCC[C@H]23)[nH]n1   4.3
Fc1cc(S[C@@H]2CCc3cncnc3[C@H]3OCCC[C@H]32)[nH]n1    0.0
Fc1cc(S[C@@H]2CCc3cncnc3[C@H]3OCCC[C@@H]32)[nH]n1   4.1

### C7H11N2P (±0.5 kcal/mol)

isomer                enthalpy above the lowest of these (kcal/mol)
CP(C)c1ccc(N)cn1      0.0
C=Cc1cc(P(C)C)[nH]n1  20.8
C[P@@](CN)c1cccnc1    9.7
Cc1ccc(P(C)C)nn1      22.5